Vibrations (computed, gas phase, harmonic)

**C[C@H](c1nccc(OC(F)(F)F)c1S)[C@@H]1OC[C@H]2NCCCN[C@@H]12, C15H20F3N3O2S**

Vibrational wavenumbers, cm⁻¹: 13, 21, 34, 49, 61, 66, 106, 114, 146, 161, 187, 195, 204, 208, 227, 243, 251, 261, 276, 289, 316, 338, 348, 377, 405, 433, 444, 446, 474, 516, 533, 541, 546, 606, 619, 626, 634, 647, 690, 707, 737, 773, 784, 810, 828, 839, 852, 863, 872, 898, 926, 940, 944, 970, 990, 1006, 1026, 1034, 1048, 1068, 1078, 1087, 1093, 1108, 1135, 1145, 1165, 1168, 1177, 1193, 1219, 1229, 1232, 1245, 1256, 1266, 1272, 1290, 1297, 1304, 1308, 1313, 1318, 1330, 1340, 1356, 1357, 1379, 1391, 1395, 1398, 1402, 1414, 1422, 1448, 1477, 1495, 1498, 1503, 1505, 1510, 1513, 1519, 1528, 1606, 1625, 2736, 2935, 2937, 2986, 3013, 3019, 3026, 3037, 3042, 3050, 3063, 3069, 3075, 3113, 3133, 3141, 3182, 3247, 3512, 3520
Zero-point energy: 221.2 kcal/mol
Entropy at 298.15 K (vibrations below 60 cm^-1 counted as 60): 644.9 J/(mol K)
Rotational constants (GHz): 0.397, 0.116, 0.103

**C[C@H](c1nccc2ccccc12)[C@H]1C[C@H]2CCC[C@]2(F)CN1CN, C20H26FN3**

Vibrational wavenumbers, cm⁻¹: 35, 38, 58, 69, 70, 106, 128, 156, 176, 186, 190, 198, 208, 236, 240, 256, 268, 285, 324, 330, 365, 392, 408, 421, 436, 458, 473, 483, 518, 529, 548, 574, 587, 616, 638, 653, 702, 717, 742, 758, 760, 765, 791, 808, 817, 826, 838, 867, 871, 886, 900, 915, 918, 932, 968, 977, 984, 1003, 1006, 1012, 1023, 1035, 1040, 1044, 1067, 1078, 1084, 1104, 1104, 1126, 1130, 1151, 1158, 1166, 1173, 1186, 1189, 1212, 1226, 1235, 1260, 1262, 1268, 1282, 1290, 1306, 1314, 1316, 1325, 1332, 1339, 1349, 1366, 1379, 1392, 1393, 1398, 1401, 1411, 1416, 1421, 1432, 1439, 1455, 1482, 1483, 1490, 1492, 1494, 1496, 1502, 1509, 1518, 1542, 1610, 1630, 1659, 1668, 2909, 2914, 2999, 3022, 3034, 3059, 3060, 3062, 3066, 3072, 3074, 3094, 3103, 3115, 3129, 3129, 3159, 3167, 3179, 3181, 3189, 3199, 3202, 3212, 3510, 3602
Zero-point energy: 272.4 kcal/mol
Entropy at 298.15 K (vibrations below 60 cm^-1 counted as 60): 617.4 J/(mol K)
Rotational constants (GHz): 0.472, 0.151, 0.134

**C[C@H](c1nccc2ccccc12)[C@H]1C[C@H]2CCC[C@@]2(F)CN1CN, C20H26FN3**

Vibrational wavenumbers, cm⁻¹: 20, 26, 44, 63, 96, 104, 131, 139, 164, 177, 190, 213, 225, 233, 237, 254, 263, 315, 332, 367, 391, 401, 410, 438, 449, 465, 474, 483, 506, 522, 526, 547, 568, 594, 608, 648, 674, 707, 728, 742, 756, 791, 809, 819, 837, 844, 860, 873, 878, 882, 894, 901, 925, 941, 954, 971, 982, 984, 995, 999, 1005, 1023, 1033, 1038, 1045, 1080, 1086, 1095, 1114, 1127, 1133, 1141, 1160, 1162, 1171, 1190, 1192, 1207, 1217, 1237, 1245, 1260, 1268, 1276, 1285, 1308, 1324, 1330, 1336, 1337, 1347, 1349, 1359, 1376, 1380, 1385, 1396, 1397, 1403, 1409, 1410, 1428, 1435, 1457, 1469, 1480, 1485, 1490, 1494, 1496, 1504, 1512, 1516, 1543, 1605, 1631, 1668, 1673, 2974, 3011, 3028, 3036, 3038, 3041, 3045, 3055, 3060, 3060, 3085, 3090, 3095, 3104, 3109, 3111, 3119, 3146, 3174, 3177, 3189, 3194, 3203, 3235, 3516, 3606
Zero-point energy: 272.2 kcal/mol
Entropy at 298.15 K (vibrations below 60 cm^-1 counted as 60): 614.4 J/(mol K)
Rotational constants (GHz): 0.366, 0.184, 0.172

**C[C@H](c1nccc2ccccc12)[C@H]1C[C@@H]2CCC[C@]2(F)CN1CN, C20H26FN3**

Vibrational wavenumbers, cm⁻¹: 20, 22, 50, 61, 82, 105, 106, 115, 155, 165, 173, 192, 220, 226, 249, 258, 288, 305, 316, 339, 357, 365, 414, 432, 438, 467, 472, 488, 493, 527, 535, 573, 584, 609, 640, 658, 694, 722, 740, 755, 766, 791, 809, 813, 829, 837, 841, 865, 876, 884, 892, 911, 917, 924, 955, 974, 983, 985, 1002, 1007, 1011, 1022, 1042, 1047, 1048, 1077, 1088, 1098, 1109, 1125, 1127, 1131, 1156, 1167, 1178, 1186, 1209, 1216, 1225, 1243, 1254, 1265, 1267, 1277, 1288, 1296, 1308, 1314, 1323, 1328, 1343, 1348, 1365, 1371, 1384, 1390, 1392, 1395, 1398, 1402, 1410, 1422, 1429, 1457, 1480, 1490, 1492, 1493, 1495, 1497, 1508, 1510, 1519, 1544, 1606, 1629, 1669, 1670, 2982, 3024, 3027, 3038, 3056, 3062, 3065, 3067, 3077, 3078, 3079, 3086, 3098, 3099, 3113, 3116, 3129, 3135, 3177, 3179, 3191, 3197, 3204, 3216, 3505, 3592
Zero-point energy: 272.2 kcal/mol
Entropy at 298.15 K (vibrations below 60 cm^-1 counted as 60): 623.3 J/(mol K)
Rotational constants (GHz): 0.369, 0.177, 0.144

**C[C@H](c1nccc2ncnnc12)[C@H]1CCC[C@H](OCBr)N1, C14H18BrN5O**

Vibrational wavenumbers, cm⁻¹: 21, 22, 40, 69, 92, 108, 127, 142, 168, 176, 182, 212, 222, 262, 283, 307, 334, 344, 405, 415, 437, 449, 460, 514, 528, 546, 562, 600, 605, 615, 660, 708, 731, 747, 792, 823, 830, 842, 853, 872, 878, 895, 926, 948, 958, 968, 979, 1001, 1006, 1010, 1040, 1050, 1071, 1077, 1101, 1125, 1131, 1143, 1154, 1163, 1179, 1227, 1239, 1256, 1284, 1295, 1298, 1314, 1316, 1324, 1331, 1351, 1366, 1378, 1382, 1394, 1400, 1405, 1413, 1428, 1442, 1450, 1478, 1488, 1502, 1502, 1506, 1512, 1516, 1525, 1552, 1613, 1636, 2936, 3036, 3044, 3052, 3056, 3066, 3079, 3083, 3094, 3094, 3112, 3130, 3139, 3186, 3191, 3209, 3222, 3536
Zero-point energy: 200.6 kcal/mol
Entropy at 298.15 K (vibrations below 60 cm^-1 counted as 60): 583.2 J/(mol K)
Rotational constants (GHz): 0.391, 0.155, 0.118

**C[C@H](c1nccc2ncnnc12)[C@H]1CCC[C@@H](OCBr)N1, C14H18BrN5O**

Vibrational wavenumbers, cm⁻¹: 14, 18, 28, 53, 80, 102, 146, 150, 163, 173, 180, 226, 251, 258, 269, 285, 332, 375, 409, 418, 434, 460, 476, 488, 507, 524, 540, 555, 585, 610, 615, 666, 722, 755, 809, 831, 845, 860, 874, 895, 899, 918, 927, 963, 972, 979, 984, 998, 1004, 1019, 1047, 1060, 1072, 1078, 1104, 1130, 1142, 1151, 1153, 1179, 1187, 1203, 1225, 1253, 1282, 1290, 1301, 1314, 1317, 1319, 1333, 1346, 1351, 1355, 1379, 1392, 1400, 1406, 1410, 1415, 1442, 1449, 1479, 1491, 1492, 1500, 1500, 1505, 1516, 1518, 1552, 1611, 1633, 3008, 3015, 3023, 3035, 3042, 3043, 3087, 3095, 3099, 3101, 3110, 3114, 3141, 3188, 3205, 3206, 3219, 3446
Zero-point energy: 200.3 kcal/mol
Entropy at 298.15 K (vibrations below 60 cm^-1 counted as 60): 585.3 J/(mol K)
Rotational constants (GHz): 0.348, 0.154, 0.124